Conformers (calculated, isolated molecules, atoms numbered as in the SMILES, hydrogens last, from a machine-learned potential, ±0.1 kcal/mol)

Nc1cccc(N[C@@H](c2cc3ncnnc3nn2)[N+](=O)[O-])n1:

conformer,shape,energy above the lowest (kcal/mol)
1,H23-N1-C2-C3 -26°; C5-C6-N7-C8 172°; C6-N7-C8-C9 176°; N7-C8-C9-C10 -156°; N7-C8-N19-O20 -22°,0.00
2,H23-N1-C2-C3 165°; C5-C6-N7-C8 169°; C6-N7-C8-C9 176°; N7-C8-C9-C10 -157°; N7-C8-N19-O20 161°,0.41
3,H23-N1-C2-C3 -26°; C5-C6-N7-C8 171°; C6-N7-C8-C9 175°; N7-C8-C9-C10 84°; N7-C8-N19-O20 -28°,2.97
4,H23-N1-C2-C3 -162°; C5-C6-N7-C8 167°; C6-N7-C8-C9 172°; N7-C8-C9-C10 -56°; N7-C8-N19-O20 -29°,4.35

Cc1cnccc1CO:

conformer,shape,energy above the lowest (kcal/mol)
1,C6-C7-C8-O9 -110°; C7-C8-O9-H18 56°,0.00
2,C6-C7-C8-O9 -1°; C7-C8-O9-H18 -180°,0.15
3,C6-C7-C8-O9 110°; C7-C8-O9-H18 176°,1.08

18
Cc1cnccc1CO conformer 1, 0.00 kcal/mol
C 1.0935 1.3984 -1.0450
C 0.0547 0.3503 -0.7738
C -0.9457 0.0848 -1.7047
N -1.9049 -0.8345 -1.5590
C -1.8909 -1.5447 -0.4323
C -0.9412 -1.3648 0.5669
C 0.0507 -0.4058 0.4049
C 1.0633 -0.1654 1.4901
O 0.8740 1.0897 2.1330
H 1.1635 2.1023 -0.2185
H 2.0783 0.9469 -1.1744
H 0.8547 1.9448 -1.9548
H -0.9733 0.6517 -2.6281
H -2.6711 -2.2867 -0.3230
H -0.9753 -1.9711 1.4628
H 2.0697 -0.1289 1.0765
H 1.0262 -0.9823 2.2149
H -0.0261 1.1153 2.4646

18
Cc1cnccc1CO conformer 2, 0.15 kcal/mol
C 1.1711 1.2964 -1.1988
C 0.1875 0.9132 -0.1327
C -0.4383 1.8870 0.6390
N -1.3297 1.6415 1.6022
C -1.6289 0.3618 1.8253
C -1.0662 -0.6962 1.1206
C -0.1409 -0.4225 0.1234
C 0.5036 -1.5165 -0.6757
O 0.0288 -2.7729 -0.2320
H 2.1512 0.8531 -1.0172
H 0.8405 0.9610 -2.1830
H 1.2934 2.3768 -1.2367
H -0.2030 2.9314 0.4663
H -2.3536 0.1707 2.6061
H -1.3408 -1.7157 1.3424
H 1.5909 -1.4488 -0.5630
H 0.2759 -1.3662 -1.7365
H 0.4584 -3.4542 -0.7497

18
Cc1cnccc1CO conformer 3, 1.08 kcal/mol
C 1.6018 -1.2184 -0.1723
C 0.8446 0.0752 -0.1114
C 1.4919 1.2850 -0.3494
N 0.9111 2.4869 -0.3058
C -0.3887 2.5157 -0.0149
C -1.1367 1.3716 0.2357
C -0.5207 0.1281 0.1911
C -1.3060 -1.1208 0.4597
O -1.4291 -1.8435 -0.7613
H 1.1536 -1.8972 -0.8948
H 2.6381 -1.0405 -0.4518
H 1.5980 -1.7199 0.7970
H 2.5495 1.2810 -0.5875
H -0.8516 3.4934 0.0172
H -2.1917 1.4515 0.4617
H -0.7911 -1.7270 1.2113
H -2.2899 -0.8537 0.8516
H -1.8831 -2.6675 -0.5759